## Proton affinities (calculated, gas phase, 298.15 K, from a machine-learned potential, ±0.02 eV)

### OB(O)C1CCC1c1ccncc1

ion formed	atom	proton affinity (eV)
OB(O)C1CCC1c1cc[nH+]cc1	N	10.072
OB([OH2+])C1CCC1c1ccncc1	O	8.233

### NCCC(O)CO

ion formed	atom	proton affinity (eV)
[NH3+]CCC(O)CO	N	9.955

### NCC(CCCO)Cc1ccccc1

ion formed	atom	proton affinity (eV)
[NH3+]CC(CCCO)Cc1ccccc1	N	10.178

### NCc1cccc(C=CCc2ccccc2)c1

ion formed	atom	proton affinity (eV)
[NH3+]Cc1cccc(C=CCc2ccccc2)c1	N	9.940